Bond lengths and angles, computed (gas phase, atoms numbered as in the SMILES, hydrogens last):

CO[C@](N)(O)COc1ccccc1:

bond: length (Å)
C1-O2: 1.423
O2-C3: 1.396
C3-N4: 1.438
C3-O5: 1.397
C3-C6: 1.526
C6-O7: 1.414
O7-C8: 1.364
C8:C9: 1.391
C9:C10: 1.395
C10:C11: 1.386
C11:C12: 1.394
C12:C13: 1.385
C13:C8: 1.395
C1-H14: 1.089
C1-H15: 1.088
C1-H16: 1.085
N4-H17: 1.010
N4-H18: 1.010
O5-H19: 0.963
C6-H20: 1.092
C6-H21: 1.093
C9-H22: 1.079
C10-H23: 1.081
C11-H24: 1.080
C12-H25: 1.081
C13-H26: 1.081

angle: value (degrees)
C1-O2-C3: 114.7
O2-C3-N4: 110.0
O2-C3-O5: 113.1
O2-C3-C6: 105.2
N4-C3-O5: 105.5
N4-C3-C6: 113.4
O5-C3-C6: 109.9
C3-C6-O7: 107.5
C6-O7-C8: 117.6
O7-C8-C9: 124.1
O7-C8-C13: 115.7
C9-C8-C13: 120.2
C8-C9-C10: 119.2
C9-C10-C11: 120.9

FC(F)CC(=S)S:

bond: length (Å)
F1-C2: 1.358
C2-F3: 1.356
C2-C4: 1.511
C4-C5: 1.512
C5=S6: 1.626
C5-S7: 1.734
C2-H8: 1.088
C4-H9: 1.090
C4-H10: 1.088
S7-H11: 1.339

angle: value (degrees)
F1-C2-F3: 107.2
F1-C2-C4: 109.7
F3-C2-C4: 109.2
C2-C4-C5: 110.8
C4-C5-S6: 122.3
C4-C5-S7: 112.2
S6-C5-S7: 125.4

N#CCC(=S)OCF:

bond: length (Å)
N1#C2: 1.155
C2-C3: 1.463
C3-C4: 1.512
C4=S5: 1.616
C4-O6: 1.344
O6-C7: 1.405
C7-F8: 1.360
C3-H9: 1.085
C3-H10: 1.091
C7-H11: 1.084
C7-H12: 1.087

angle: value (degrees)
N1-C2-C3: 179.2
C2-C3-C4: 112.0
C3-C4-S5: 124.0
C3-C4-O6: 108.8
S5-C4-O6: 127.2
C4-O6-C7: 118.4
O6-C7-F8: 109.3

COC(=O)CCC(=O)O:

bond: length (Å)
C1-O2: 1.432
O2-C3: 1.339
C3=O4: 1.205
C3-C5: 1.506
C5-C6: 1.514
C6-C7: 1.503
C7=O8: 1.203
C7-O9: 1.346
C1-H10: 1.087
C1-H11: 1.083
C1-H12: 1.086
C5-H13: 1.090
C5-H14: 1.088
C6-H15: 1.088
C6-H16: 1.090
O9-H17: 0.965

angle: value (degrees)
C1-O2-C3: 114.4
O2-C3-O4: 123.8
O2-C3-C5: 111.3
O4-C3-C5: 124.9
C3-C5-C6: 111.2
C5-C6-C7: 111.4
C6-C7-O8: 125.4
C6-C7-O9: 111.7
O8-C7-O9: 122.8

CN(C)[C@H]1C[C@H]([N+](=O)[O-])C(=O)O1:

bond: length (Å)
C1-N2: 1.455
N2-C3: 1.458
N2-C4: 1.417
C4-C5: 1.533
C5-C6: 1.513
C6-N7: 1.496
N7=O8: 1.220
N7-O9: 1.218
C6-C10: 1.533
C10=O11: 1.192
C10-O12: 1.340
O12-C4: 1.472
C1-H13: 1.097
C1-H14: 1.087
C1-H15: 1.088
C3-H16: 1.088
C3-H17: 1.088
C3-H18: 1.095
C4-H19: 1.086
C5-H20: 1.085
C5-H21: 1.087
C6-H22: 1.085

angle: value (degrees)
C1-N2-C3: 111.1
C1-N2-C4: 115.0
C3-N2-C4: 112.2
N2-C4-C5: 114.8
N2-C4-O12: 112.5
C5-C4-O12: 104.5
C4-C5-C6: 104.3
C5-C6-N7: 113.6
C5-C6-C10: 104.2
N7-C6-C10: 108.5
C6-N7-O8: 117.0
C6-N7-O9: 117.0
O8-N7-O9: 126.0
C6-C10-O11: 126.3